# Reaction enthalpies from bond strengths (computed, gas phase, 298.15 K, bond dissociation enthalpies in kJ/mol, machine-learned potential, ±2 kJ/mol)

N#CCCSCCCO + CCl → CC#N + OCCCSCCCl: ΔH -9.2 kJ/mol
  broken: C-C in N#CCCSCCCO 504.6, C-Cl in CCl 349.7
  formed: C-C in CC#N 511.7, C-Cl in OCCCSCCCl 351.8

N#CCCSCN + O → NCSCCO + C#N: ΔH 62.7 kJ/mol
  broken: C-C in N#CCCSCN 499.2, O-H in O 496.4
  formed: C-O in NCSCCO 404.6, C-H in C#N 528.3